Bonds broken and formed, computed (gas phase, 298.15 K, bond dissociation enthalpies in kcal/mol, ±0.5 kcal/mol)

CC(=O)OCPBr + hydrogen, [H][H] → hydrogen bromide, Br + CC(=O)OCP; broken Br-P in CC(=O)OCPBr 68.8, H-H in hydrogen, [H][H] 104.1; formed Br-H in hydrogen bromide, Br 87.2, P-H in CC(=O)OCP 82.4; ΔH 172.9 - 169.6 = 3.3 kcal/mol

CC(C)(C)CPBr + chloromethane, CCl → CCPBr + CC(C)(C)Cl; broken C-C in CC(C)(C)CPBr 82.4, C-Cl in chloromethane, CCl 83.6; formed C-C in CCPBr 86.2, C-Cl in CC(C)(C)Cl 85.4; ΔH 166.0 - 171.6 = -5.6 kcal/mol

CC(C)(C)CPCO + water, O → methanol, CO + CC(C)CPCO; broken C-C in CC(C)(C)CPCO 85.1, O-H in water, O 118.6; formed C-O in methanol, CO 91.8, C-H in CC(C)CPCO 94.8; ΔH 203.7 - 186.6 = 17.1 kcal/mol